**Electron affinities of radicals, calculated (isolated molecules, 298.15 K, from a machine-learned potential, ±2 kJ/mol)**

| radical | anion | electron affinity (kJ/mol) |
| --- | --- | --- |
| CC(=O)Nc1ccc([NH])[nH]1 | CC(=O)Nc1ccc([NH-])[nH]1 | 89.4 |
| CC(=O)NC1=CC=C(N)[N]1 | CC(=O)Nc1ccc(N)[n-]1 | 164.3 |
| CC(=O)[N]c1ccc(N)[nH]1 | CC(=O)[N-]c1ccc(N)[nH]1 | 180.2 |
| [CH2]C(=O)Nc1ccc(N)[nH]1 | [CH2-]C(=O)Nc1ccc(N)[nH]1 | 184.7 |
| C=CC(OC(=O)[CH]CC)C(F)(F)F | C=CC(OC(=O)[CH-]CC)C(F)(F)F | 202.7 |
| [CH2]C(=O)OCC(C)O[N+](=O)[O-] | [CH2-]C(=O)OCC(C)O[N+](=O)[O-] | 210.2 |
| C#CCS(=O)(=O)NCOC([CH2])=O | C#CCS(=O)(=O)NCOC([CH2-])=O | 239.4 |
| C#C[CH]S(=O)(=O)NCOC(C)=O | C#C[CH-]S(=O)(=O)NCOC(C)=O | 244.6 |
| [C]#Cn1cnc(OC(F)(F)F)c1 | [C-]#Cn1cnc(OC(F)(F)F)c1 | 352.9 |
| C#CCS(=O)(=O)[N]COC(C)=O | C#CCS(=O)(=O)[N-]COC(C)=O | 354.6 |
| [C]#CCS(=O)(=O)NCOC(C)=O | [C-]#CCS(=O)(=O)NCOC(C)=O | 373.5 |